## Computed conformers of O=C(CO)SC[N+](=O)[O-] (isolated molecules, atoms numbered as in the SMILES, hydrogens last, ±0.4 kJ/mol)

conformer: shape | ΔE (kJ/mol)
- 1: O1-C2-C3-O4 14°; C2-C3-O4-H12 -20°; O1-C2-S5-C6 7°; C2-S5-C6-N7 82°; S5-C6-N7-O8 -16°; hydrogen bond O4-H···O1 2.15 Å | 0.0
- 2: O1-C2-C3-O4 6°; C2-C3-O4-H12 -8°; O1-C2-S5-C6 1°; C2-S5-C6-N7 174°; S5-C6-N7-O8 -173°; hydrogen bond O4-H···O1 2.08 Å | 11.6